Calculated proton affinities (isolated molecules, 298.15 K, ±0.5 kcal/mol)

C1=CC(C2CO2)CCC1

| ion formed | atom | proton affinity (kcal/mol) |
| --- | --- | --- |
| C1=CC(C2C[OH+]2)CCC1 | O | 200.2 |

CN1CCC(C2CC2)CC1=O

| ion formed | atom | proton affinity (kcal/mol) |
| --- | --- | --- |
| CN1CCC(C2CC2)CC1=[OH+] | O | 223.6 |

O=Cc1cnccc1C1CC1

| ion formed | atom | proton affinity (kcal/mol) |
| --- | --- | --- |
| O=Cc1c[nH+]ccc1C1CC1 | N | 223.0 |
| [OH+]=Cc1cnccc1C1CC1 | O | 201.2 |

C#Cc1cccc(S(=O)(=O)NC)c1

| ion formed | atom | proton affinity (kcal/mol) |
| --- | --- | --- |
| C#Cc1cccc(S(=O)(=[OH+])NC)c1 | O | 197.0 |